**Enthalpies of isomers (calculated, isolated molecules, 298.15 K)**

C14H20N4O (±0.3 kcal/mol)

isomer: relative enthalpy (kcal/mol)
- CC(C)(C)c1nccnc1/N=N/[C@@]12CCC[C@H]1CO2: 31.8
- CC(C)(C)c1nccnc1/N=N/[C@@]12CCC[C@@H]1CO2: 0.0

C12H19ClN4O5S (±1 kcal/mol)

- C#CO/N=C/[C@@]1(Cl)S[C@@H](NN)O[C@H](OC)[C@@]1(C(=O)OC)N(C)C: 132.7
- NC(=O)c1c(CNC2CCCCC2)noc1O[C@@H](Cl)S(N)(=O)=O: 0.0

C5H6BrNO (±0.18 kcal/mol)

- N#C[C@@H]1CO[C@H](Br)C1: 1.1
- N#C[C@@H]1CO[C@@H](Br)C1: 0.0